Geometry (computed, isolated molecules, Å, at the energy minimum):

14
C4H6O4
O -1.4920 -1.7087 0.2328
C 1.2981 0.8053 0.3650
H -0.8905 0.4809 -1.6459
H 2.9704 1.6290 0.4378
O 2.6375 0.7223 0.4388
H -2.4296 0.6218 -0.7357
H -1.1879 0.0672 1.3136
H 1.0170 -1.1401 1.1738
O 0.7082 1.8548 0.3174
C -1.5230 0.0378 -0.8807
C 0.6457 -0.5457 0.3395
O -1.8350 -1.3461 -1.1776
C -0.8583 -0.4149 0.3964
H 0.9395 -1.0634 -0.5751
SMILES: O=C(O)C[C@H]1COO1

30
C11H16O2Si
H -1.8584 4.1917 -0.1404
H -0.8710 -1.0994 0.7162
H 1.6892 1.2415 -0.1189
H -0.9734 -2.5743 1.6621
C -0.6645 -0.2626 -2.0178
C 1.7629 -1.1192 2.5133
H 2.6552 -0.5603 -1.3016
C 0.9964 -1.7104 1.5865
H 3.2926 -2.6002 0.5069
H -3.5609 3.9295 0.2968
C -1.7443 0.5467 -1.7233
C 1.7325 -0.9540 -1.7397
C -1.5896 1.6255 -0.8461
H -2.2746 3.1584 1.2496
H 1.4101 -4.1366 0.3451
C -2.5791 3.4708 0.2493
H -0.7896 -1.1025 -2.6887
O -2.7092 2.3606 -0.6167
H 1.3307 -0.5421 3.3247
O 1.4673 -2.2693 -1.2580
C -0.5032 -1.5903 1.6190
C 0.5910 -0.0240 -1.4472
C -0.3488 1.8813 -0.2743
H 1.8867 -1.0471 -2.8147
H 2.8428 -1.1976 2.4925
Si 1.8353 -2.7280 0.2746
H -0.2056 2.7053 0.4072
H -0.8325 -1.0128 2.4831
H -2.7176 0.3707 -2.1582
C 0.7297 1.0488 -0.5816
SMILES: C=C(C)[SiH2]OCc1ccc(OC)cc1

18
C7H10S
H 1.7241 0.2041 0.2937
H -0.6936 -0.5437 3.1534
H -1.8413 -0.4084 -1.0728
C 0.7470 0.2651 0.7790
C 0.7107 2.8303 -1.6811
H -1.1278 1.2201 0.3644
H 0.7242 -1.9601 -0.8734
C -0.2811 0.8434 -0.2089
C -0.7547 -0.3772 -1.0472
H -0.8674 -2.4578 -0.3211
C 0.2534 1.9375 -1.0115
H -0.4043 -0.2992 -2.0736
C -0.1708 -1.6215 -0.3509
C 0.2478 -1.1496 1.0442
H 1.1059 3.6213 -2.2681
S -1.2309 -1.1873 2.1108
H 1.0076 -1.7892 1.4868
H 0.8513 0.8721 1.6763
SMILES: C#C[C@H]1CC[C@H](S)C1

15
C5H8OS
C 1.8291 2.8318 0.9070
H 1.0177 -0.1214 1.8687
O -1.9453 -0.8804 -1.7772
H 0.3691 0.2623 -1.1001
C -1.7119 -1.4508 -0.5131
C 0.6066 0.4666 1.0485
H 2.3196 3.7709 0.8446
H -2.2914 -2.3621 -0.3547
H -2.0221 -0.7074 0.2168
H -0.4533 0.6109 1.2602
H -1.6029 -1.4878 -2.4381
C 1.2675 1.7688 0.9924
S 0.0033 -1.9307 -0.2319
H 1.8353 -0.4710 -0.4603
C 0.7787 -0.2998 -0.2630
SMILES: C#CCCSCO

27
C13H9NO4
H -1.9606 3.0774 1.1311
C -1.5100 2.4047 0.4160
C -0.2466 0.4102 -0.1070
C 1.6466 -1.2061 -0.3126
C 2.3306 -2.3415 0.0946
H -1.1112 2.0865 -2.9351
C 0.6632 -2.7072 1.8197
H 3.2424 -2.6581 -0.3863
H -2.8730 4.9370 -2.8044
H -0.9236 -1.2787 1.8953
N 2.5412 -4.2764 1.5950
O 3.5680 -4.5705 1.0010
O -2.8657 4.6918 -0.5581
C -1.6084 2.7036 -0.9416
O -2.3735 4.1228 -2.6670
C -0.0061 -1.5667 1.4018
C 0.4736 -0.8028 0.3333
O 2.0679 -4.9095 2.5270
C -0.8356 1.2670 0.8285
C -0.3510 0.7200 -1.4656
C -1.0266 1.8575 -1.8838
C -2.3428 3.9312 -1.3323
H 0.3007 -3.3123 2.6354
H 2.0405 -0.6119 -1.1248
C 1.8238 -3.0735 1.1566
H -0.7414 1.0526 1.8840
H 0.0775 0.0528 -2.2006
SMILES: O=C(O)c1ccc(-c2ccc([N+](=O)[O-])cc2)cc1

14
C3H5NO5
H -1.3668 1.0267 -1.1811
O -1.0071 -0.7237 2.2096
H 1.6503 0.7876 -1.7232
O 0.0196 -2.1652 3.5054
C -0.1138 0.2257 0.3133
H 0.4692 1.5142 -2.8175
C 0.7051 1.3221 -1.7736
O 0.2458 -2.4330 1.3503
O 0.8541 0.4996 0.9458
C -0.4067 0.5127 -1.1302
H 0.8349 2.2749 -1.2662
H -0.5462 -0.4479 -1.6279
O -1.2014 -0.4706 0.8427
N -0.1370 -1.9231 2.3525
SMILES: CCC(=O)OO[N+](=O)[O-]